**Geometry (calculated, isolated molecules, Å, at the energy minimum)**

C#CCCC(=O)N(C)C, C7H11NO

20
C7H11NO
C 3.55 0.14 2.53
C 2.39 -0.08 2.30
C 0.99 -0.34 1.97
C 0.70 -0.03 0.51
C -0.76 -0.31 0.18
O -1.53 -0.72 1.04
N -1.16 -0.09 -1.10
C -2.57 -0.23 -1.42
C -0.35 0.58 -2.09
H 4.57 0.34 2.75
H 0.34 0.26 2.61
H 0.74 -1.38 2.19
H 0.93 1.01 0.29
H 1.34 -0.64 -0.13
H -2.67 -0.69 -2.40
H -3.04 -0.85 -0.67
H -3.07 0.74 -1.44
H 0.70 0.43 -1.91
H -0.55 1.66 -2.12
H -0.59 0.18 -3.08

Rotational constants (GHz): 3.990, 0.759, 0.648

C#C[C@@H]1CCCC[C@@H]1C(=O)OC, C10H14O2

26
C10H14O2
C 2.14 -1.48 -1.11
C 1.37 -0.56 -0.98
C 0.42 0.54 -0.80
C 1.13 1.83 -0.37
C 1.71 1.71 1.04
C 0.63 1.33 2.04
C -0.08 0.04 1.64
C -0.66 0.16 0.24
C -1.39 -1.10 -0.17
O -1.50 -2.09 0.50
O -1.92 -0.98 -1.40
C -2.59 -2.15 -1.87
H 2.82 -2.28 -1.23
H -0.08 0.71 -1.76
H 1.91 2.07 -1.09
H 0.39 2.64 -0.39
H 2.18 2.65 1.32
H 2.49 0.94 1.04
H -0.10 2.14 2.11
H 1.06 1.21 3.04
H -0.88 -0.21 2.34
H 0.62 -0.79 1.65
H -1.40 0.97 0.22
H -3.40 -2.42 -1.20
H -1.90 -2.98 -1.93
H -2.97 -1.90 -2.85

Rotational constants (GHz): 1.535, 0.676, 0.594

FC(F)(F)O[C@@H]1C[C@@H]2COCC[C@@]23CCCCN[C@@H]3C1, C14H22F3NO2

42
C14H22F3NO2
F 2.45 -3.40 2.22
C 1.23 -3.53 2.76
F 1.27 -2.87 3.93
F 1.02 -4.81 3.01
O 0.26 -3.09 1.96
C 0.37 -1.70 1.54
C -0.98 -1.06 1.71
C -0.97 0.39 1.23
C -2.39 0.96 1.37
O -3.29 0.32 0.49
C -2.93 0.57 -0.86
C -1.54 0.02 -1.18
C -0.47 0.56 -0.23
C -0.21 2.06 -0.48
C 0.51 2.46 -1.77
C 2.00 2.13 -1.77
C 2.32 0.70 -2.19
N 1.26 -0.22 -1.82
C 0.86 -0.22 -0.42
C 0.81 -1.65 0.09
H 1.11 -1.21 2.17
H -1.72 -1.64 1.16
H -1.27 -1.09 2.77
H -0.31 0.97 1.88
H -2.76 0.77 2.38
H -2.40 2.04 1.21
H -3.68 0.07 -1.47
H -2.98 1.64 -1.06
H -1.28 0.28 -2.21
H -1.59 -1.07 -1.13
H 0.37 2.45 0.36
H -1.17 2.58 -0.45
H 0.03 2.02 -2.65
H 0.39 3.54 -1.87
H 2.39 2.33 -0.77
H 2.53 2.81 -2.44
H 2.42 0.65 -3.27
H 3.29 0.42 -1.76
H 1.51 -1.16 -2.11
H 1.62 0.31 0.19
H 0.11 -2.24 -0.50
H 1.80 -2.10 -0.01

Rotational constants (GHz): 0.515, 0.218, 0.172

FC(F)(F)O[C@@H]1C[C@@H]2COCC[C@]23CCCCN[C@@H]3C1, C14H22F3NO2

42
C14H22F3NO2
F -2.74 0.47 4.06
C -1.73 1.34 3.98
F -2.12 2.48 4.52
F -0.74 0.84 4.74
O -1.35 1.57 2.72
C -0.84 0.42 2.00
C 0.66 0.53 1.85
C 1.15 -0.61 0.97
C 2.66 -0.74 0.92
O 3.04 -1.93 0.27
C 2.58 -1.96 -1.07
C 1.07 -1.83 -1.17
C 0.54 -0.57 -0.45
C 1.02 0.69 -1.22
C 0.04 1.58 -1.99
C -0.90 0.87 -2.97
C -2.09 0.22 -2.29
N -1.71 -0.94 -1.49
C -0.98 -0.71 -0.25
C -1.55 0.39 0.66
H -1.09 -0.48 2.57
H 0.90 1.50 1.41
H 1.13 0.49 2.83
H 0.81 -1.55 1.43
H 3.12 0.13 0.42
H 3.07 -0.80 1.93
H 3.08 -1.17 -1.64
H 2.90 -2.91 -1.48
H 0.76 -1.82 -2.21
H 0.62 -2.71 -0.71
H 1.57 1.35 -0.54
H 1.77 0.37 -1.95
H 0.65 2.29 -2.56
H -0.56 2.19 -1.31
H -1.28 1.61 -3.68
H -0.35 0.12 -3.54
H -2.63 0.98 -1.72
H -2.77 -0.15 -3.06
H -2.54 -1.48 -1.28
H -1.09 -1.65 0.30
H -2.62 0.21 0.82
H -1.45 1.37 0.21

Rotational constants (GHz): 0.506, 0.221, 0.177

CN(C)C[C@@H](Cl)c1ccc([N+](=O)[O-])cc1, C10H13ClN2O2

28
C10H13ClN2O2
C 1.02 2.83 -0.03
N 1.42 1.44 -0.10
C 2.82 1.30 0.25
C 1.17 0.89 -1.42
C -0.31 0.59 -1.63
Cl -0.51 0.00 -3.32
C -0.84 -0.41 -0.65
C -1.72 0.00 0.35
C -2.19 -0.89 1.30
C -1.76 -2.21 1.24
N -2.25 -3.16 2.24
O -1.89 -4.32 2.14
O -3.00 -2.74 3.11
C -0.89 -2.65 0.25
C -0.43 -1.75 -0.69
H 1.22 3.21 0.97
H 1.56 3.46 -0.75
H -0.05 2.94 -0.21
H 3.48 1.84 -0.45
H 2.99 1.70 1.25
H 3.10 0.25 0.24
H 1.52 1.55 -2.23
H 1.72 -0.05 -1.52
H -0.90 1.50 -1.58
H -2.04 1.03 0.39
H -2.87 -0.59 2.08
H -0.59 -3.69 0.24
H 0.23 -2.08 -1.47

Rotational constants (GHz): 0.840, 0.281, 0.244